# Geometry and vibrations, calculated (isolated molecules, Å, at the energy minimum)

## NC/C=C/c1cccc(OC(F)(F)F)c1, C10H10F3NO

25
NC/C=C/c1cccc(OC(F)(F)F)c1 C10H10F3NO
H 0.7175 0.8306 2.8284
C 2.0961 1.4042 -2.9601
C 1.7730 2.4439 0.0438
H 2.1621 2.7050 2.1327
H -3.5868 -2.9505 -0.3736
H -2.1719 -2.7677 2.1840
H -1.1569 -1.7364 -0.5340
C 0.2578 0.6333 -0.5158
H -0.8652 -0.8523 2.3770
H -0.2756 0.0917 -1.2827
H -3.9431 -1.8749 0.7863
C -1.2925 -1.7423 0.5434
C -0.7197 -0.8011 1.3021
H 2.3937 3.2614 -0.2905
C 0.1242 0.3060 0.8380
C 0.8195 1.0705 1.7785
N -3.5505 -2.7935 0.6249
F 3.3240 1.5844 -2.4724
F 1.8924 0.0865 -3.0211
C -2.1651 -2.8288 1.0954
C 1.0781 1.6815 -0.8830
C 1.6346 2.1266 1.3882
F 2.0562 1.8889 -4.1872
O 1.1550 2.0389 -2.2365
H -1.7570 -3.8061 0.8340

Vibrational wavenumbers, cm⁻¹: 15, 27, 56, 75, 94, 109, 133, 244, 256, 267, 313, 331, 347, 382, 450, 477, 503, 527, 591, 611, 636, 642, 694, 713, 774, 813, 833, 859, 886, 910, 914, 929, 988, 995, 1001, 1019, 1073, 1096, 1104, 1175, 1178, 1185, 1208, 1258, 1265, 1297, 1306, 1321, 1341, 1342, 1383, 1392, 1480, 1495, 1522, 1632, 1655, 1665, 1702, 3046, 3092, 3137, 3143, 3182, 3203, 3213, 3222, 3500, 3586
Zero-point energy: 118.4 kcal/mol
Entropy at 298.15 K (vibrations below 60 cm^-1 counted as 60): 499.3 J/(mol K)
Rotational constants (GHz): 0.955, 0.289, 0.236

## NC/C=C\c1cccc(OC(F)(F)F)c1, C10H10F3NO

25
NC/C=C\c1cccc(OC(F)(F)F)c1 C10H10F3NO
N 1.5528 -0.8245 -3.4230
H 0.8388 -1.1724 -4.0486
H 2.9002 0.7522 -1.9689
C -0.3870 0.3816 0.5266
H -0.6427 0.8480 -0.4097
H 2.9429 0.9098 0.3759
C 0.9600 0.1774 0.8483
F -2.8567 0.1070 -0.9998
C 2.0359 0.5388 -0.0869
H 2.3296 -0.4976 2.3536
H 0.2731 -0.7703 -1.6945
H 0.3264 0.6759 -2.6937
H 2.0683 -1.6310 -3.0942
C -1.3646 0.0179 1.4392
H -1.8371 -0.8001 3.3529
C 1.2890 -0.3567 2.0958
C -1.0439 -0.5354 2.6700
F -2.7550 2.0149 -0.0181
C 2.0198 0.4337 -1.4227
O -2.7338 0.1660 1.2274
F -4.5094 0.7891 0.1949
C 0.2932 -0.7162 2.9943
C 0.9373 -0.1348 -2.2877
H 0.5559 -1.1363 3.9543
C -3.1927 0.7627 0.1146

Vibrational wavenumbers, cm⁻¹: 14, 38, 58, 84, 111, 126, 185, 231, 246, 255, 333, 345, 366, 424, 436, 475, 522, 527, 586, 626, 638, 688, 700, 713, 742, 763, 812, 860, 894, 899, 914, 932, 991, 993, 1004, 1018, 1068, 1104, 1107, 1176, 1182, 1190, 1207, 1242, 1253, 1272, 1302, 1326, 1332, 1358, 1395, 1450, 1479, 1507, 1530, 1637, 1653, 1661, 1695, 3007, 3047, 3151, 3171, 3186, 3202, 3219, 3246, 3502, 3589
Zero-point energy: 118.6 kcal/mol
Entropy at 298.15 K (vibrations below 60 cm^-1 counted as 60): 491.0 J/(mol K)
Rotational constants (GHz): 0.731, 0.429, 0.299

## COC(CSC)(OC)[N+](=O)[O-], C5H11NO4S

22
COC(CSC)(OC)[N+](=O)[O-] C5H11NO4S
O -0.0303 -0.0882 2.7591
H 2.2143 2.3802 -2.2745
H -0.8933 -2.9477 -1.2588
H 0.7196 2.3085 -1.3141
C -0.1894 -2.3751 -0.6653
H 1.6278 0.6282 1.0435
O -1.3191 -1.6544 1.9926
O -0.7328 1.0133 0.2442
C -2.1624 1.0642 0.2162
H -2.5481 0.5752 -0.6734
H 2.2982 2.4993 -0.5087
H -2.5838 0.5954 1.1059
S 1.9813 0.2517 -1.3054
H 1.7624 -1.0758 0.6330
H -0.0464 -2.8706 0.2932
C 1.3225 -0.1285 0.3259
O -0.7881 -1.0926 -0.4991
H 0.7539 -2.2909 -1.2035
N -0.5496 -0.7199 1.8550
C 1.7701 2.0410 -1.3418
C -0.1948 -0.2325 0.3674
H -2.4119 2.1191 0.2086

Vibrational wavenumbers, cm⁻¹: 25, 46, 87, 97, 136, 166, 169, 177, 178, 221, 229, 281, 316, 350, 363, 405, 522, 570, 661, 724, 734, 801, 842, 847, 902, 983, 990, 1057, 1097, 1158, 1181, 1189, 1210, 1231, 1283, 1319, 1333, 1360, 1380, 1454, 1472, 1482, 1491, 1496, 1502, 1509, 1516, 1519, 1607, 3047, 3050, 3055, 3086, 3127, 3137, 3144, 3150, 3168, 3169, 3174
Zero-point energy: 108.6 kcal/mol
Entropy at 298.15 K (vibrations below 60 cm^-1 counted as 60): 477.6 J/(mol K)
Rotational constants (GHz): 1.375, 0.717, 0.659

## CC(=O)Nc1ccc2ccc(C3CC3)cc2n1, C14H14N2O

31
CC(=O)Nc1ccc2ccc(C3CC3)cc2n1 C14H14N2O
H -1.3236 5.1699 2.2309
N -0.3451 -1.2768 0.2683
H -1.7118 0.7415 1.1062
H 0.1756 4.8784 1.2407
H -1.2163 4.7876 -0.8489
H 2.8207 -0.4434 -1.8074
C -0.5570 2.3676 0.3218
C 1.6009 -1.9799 -0.9825
H 2.1828 -2.8104 -1.3418
H -0.8252 -5.6813 1.1682
C 1.9365 -0.6777 -1.2288
C -1.4490 3.4124 0.8756
C 1.1339 0.3720 -0.7304
C -0.2553 -5.9048 0.2690
N -0.0037 -3.5079 0.1070
C -1.7181 4.6792 0.1011
H 0.8316 3.7514 -0.6098
C 0.5953 2.7105 -0.4339
C 0.4317 -2.2186 -0.2151
C 0.5382 -4.7224 -0.2311
H -0.8417 -3.5013 0.6646
H -0.9472 -6.2152 -0.5131
O 1.5473 -4.8565 -0.8936
H -2.7189 5.0807 0.1371
C -0.8890 4.7321 1.3457
C 1.4165 1.7411 -0.9443
C -0.0109 0.0188 0.0202
H 0.4315 -6.7227 0.4605
H -2.2811 3.0245 1.4458
H 2.2933 2.0117 -1.5181
C -0.8421 1.0393 0.5360

Vibrational wavenumbers, cm⁻¹: 14, 35, 54, 67, 106, 109, 153, 182, 216, 236, 316, 319, 348, 366, 435, 451, 484, 511, 540, 574, 625, 639, 644, 657, 700, 702, 785, 794, 796, 807, 817, 832, 869, 890, 900, 936, 956, 970, 975, 1004, 1013, 1035, 1050, 1057, 1058, 1075, 1133, 1140, 1169, 1193, 1206, 1232, 1241, 1248, 1275, 1308, 1353, 1364, 1386, 1404, 1426, 1454, 1477, 1479, 1489, 1497, 1516, 1549, 1557, 1620, 1651, 1675, 1764, 3056, 3132, 3146, 3150, 3166, 3172, 3174, 3181, 3189, 3190, 3232, 3245, 3260, 3620
Zero-point energy: 158.4 kcal/mol
Entropy at 298.15 K (vibrations below 60 cm^-1 counted as 60): 512.9 J/(mol K)
Rotational constants (GHz): 1.588, 0.195, 0.176

## C=C(/C=C\c1ccccc1)Cc1ccccc1, C17H16

33
C=C(/C=C\c1ccccc1)Cc1ccccc1 C17H16
H -1.5029 -1.3008 0.3275
H -3.3201 1.3412 2.8899
C 2.1550 -0.0836 0.4887
C 2.7949 -0.9444 -0.3923
C -1.0308 0.4078 -0.8381
C -1.8910 -0.2920 0.1900
C -0.8384 0.7374 2.3485
C 1.3801 -2.7458 0.3414
C -2.0033 0.4122 1.5174
H 0.0753 3.4802 -1.7661
C -3.2087 0.8201 1.9486
C -0.0642 2.4083 -1.7949
C -0.8439 1.7884 -0.8233
C 0.5338 1.6550 -2.7990
C 2.4061 -2.2784 -0.4720
C 0.4564 0.3910 2.2402
H -1.3014 2.3809 -0.0421
H -1.0753 1.4090 3.1669
H 2.9059 -2.9503 -1.1553
H 0.8113 -0.3194 -3.5984
H 1.1329 0.8558 2.9501
H -4.1033 0.6362 1.3702
H -2.9012 -0.4002 -0.2116
H -0.5515 -1.4144 -1.8606
H 1.1415 2.1368 -3.5520
H 2.4517 0.9556 0.5412
C 0.7373 -1.8809 1.2208
C 1.1029 -0.5357 1.2905
H 1.0856 -3.7854 0.2990
C 0.3460 0.2770 -2.8257
H -0.0446 -2.2493 1.8720
H 3.5925 -0.5737 -1.0209
C -0.4286 -0.3385 -1.8506

Vibrational wavenumbers, cm⁻¹: 24, 50, 56, 76, 90, 122, 182, 210, 251, 274, 350, 371, 407, 411, 432, 465, 474, 529, 539, 625, 626, 654, 686, 706, 710, 718, 739, 767, 782, 808, 834, 856, 861, 885, 908, 920, 941, 973, 985, 989, 995, 1000, 1002, 1004, 1017, 1019, 1049, 1051, 1097, 1102, 1171, 1172, 1193, 1197, 1200, 1217, 1226, 1262, 1302, 1320, 1342, 1351, 1355, 1374, 1421, 1463, 1476, 1485, 1488, 1529, 1533, 1621, 1631, 1639, 1653, 1654, 1686, 3039, 3093, 3130, 3143, 3152, 3168, 3173, 3175, 3177, 3184, 3186, 3192, 3194, 3203, 3205, 3234
Zero-point energy: 173.3 kcal/mol
Entropy at 298.15 K (vibrations below 60 cm^-1 counted as 60): 501.5 J/(mol K)
Rotational constants (GHz): 0.598, 0.518, 0.354

## O=C(O)[C@@H]1C[C@@H]2CCC[C@H]1C2, C9H14O2

25
O=C(O)[C@@H]1C[C@@H]2CCC[C@H]1C2 C9H14O2
C 1.3467 -0.1439 0.1918
O 2.2205 1.2256 1.8940
H 1.6818 -0.8646 -1.8297
C -1.4102 1.0042 -0.1240
H -0.5247 -1.6865 -2.1214
H -1.3371 -2.1685 0.3642
C 1.7919 1.2285 0.6105
C 0.9371 -0.2805 -1.2912
C 0.1368 -0.6735 1.0041
H -0.6301 1.1520 1.8860
O 1.7904 2.2304 -0.0571
H -2.3361 1.5605 0.0261
C -0.9649 0.3725 1.1980
H 0.3467 -2.5931 0.0187
H -0.6634 1.7338 -0.4398
C -0.4186 -1.0158 -1.2690
H -2.5143 -0.5977 -1.0745
H -1.6878 0.4741 -2.1949
H 2.4862 2.1329 2.0896
H 0.8736 0.6942 -1.7728
H -1.8121 -0.1248 1.6779
C -1.5913 -0.0331 -1.2329
H 2.1883 -0.8043 0.4101
H 0.4589 -1.0542 1.9726
C -0.3680 -1.7682 0.0638

Vibrational wavenumbers, cm⁻¹: 51, 113, 160, 258, 275, 342, 346, 391, 435, 490, 520, 569, 634, 690, 723, 773, 792, 822, 832, 884, 899, 915, 955, 973, 994, 1023, 1041, 1054, 1087, 1095, 1123, 1137, 1165, 1181, 1194, 1224, 1261, 1279, 1297, 1307, 1310, 1332, 1356, 1359, 1366, 1378, 1391, 1405, 1415, 1490, 1494, 1504, 1506, 1523, 1809, 3022, 3026, 3034, 3050, 3052, 3064, 3068, 3069, 3078, 3087, 3090, 3097, 3117, 3771
Zero-point energy: 139.5 kcal/mol
Entropy at 298.15 K (vibrations below 60 cm^-1 counted as 60): 392.3 J/(mol K)
Rotational constants (GHz): 1.881, 0.931, 0.923